Distorted molecules, calculated positions (Å), displacements from the relaxed shape (Å), forces (eV/Å, ±0.009) and work on the way back, half of force times distance (eV). Atoms in the order of the SMILES, hydrogens last

CC(=O)OOC(=O)COC(F)(F)F

atom x y z dx dy dz Fx Fy Fz work
C1 -1.267 -0.656 3.503 0.075 -0.071 0.001 -4.396 2.366 0.809 0.248
C2 -1.299 -0.833 2.067 -0.061 -0.029 0.041 2.150 -3.529 -4.176 0.100
O3 -1.083 -1.937 1.455 0.025 -0.106 0.016 -1.361 5.321 2.458 0.279
O4 -1.349 0.464 1.346 -0.062 0.032 -0.062 0.263 -2.284 3.816 0.163
O5 -1.132 0.177 0.066 0.014 -0.098 0.071 -0.013 -0.190 -4.429 0.148
C6 0.198 0.021 -0.337 0.031 -0.023 -0.011 -0.891 0.349 1.718 0.027
O7 1.100 0.094 0.417 0.021 0.046 -0.015 0.925 0.086 0.447 -0.008
C8 0.219 -0.260 -1.786 0.025 0.005 0.025 -0.140 -0.295 -1.094 0.016
O9 1.493 -0.212 -2.371 -0.019 -0.027 -0.052 1.645 1.737 0.316 0.047
C10 1.897 1.123 -2.765 0.032 0.095 0.016 0.270 -6.780 -3.654 0.347
F11 1.188 1.362 -3.844 0.021 -0.007 0.027 -0.416 0.632 -1.737 0.030
F12 1.635 1.987 -1.964 -0.026 -0.008 -0.081 -0.638 4.378 4.799 0.204
F13 3.184 1.078 -3.104 0.043 0.084 -0.009 -0.544 -0.022 0.532 0.015
H14 -0.325 -0.375 3.851 0.027 -0.040 -0.028 1.497 0.226 0.473 -0.009
H15 -2.028 0.252 3.750 -0.012 0.017 0.017 1.842 -1.944 -0.400 0.031
H16 -1.697 -1.532 3.970 -0.016 -0.027 0.006 0.364 -0.151 0.173 0.000
H17 -0.138 -1.268 -1.944 -0.012 0.027 -0.007 -0.096 -0.280 0.082 0.003
H18 -0.461 0.385 -2.311 0.031 0.003 0.043 -0.463 0.380 -0.132 0.009

Sum of the work: 1.652 eV. Energy above the relaxed shape: 1.672 eV

CS(=O)(=O)[C@H](O)Cl

atom x y z dx dy dz Fx Fy Fz work
C1 0.353 -0.651 -1.504 0.000 0.000 0.000 -0.514 -2.750 -0.770 0.000
S2 0.584 -0.039 0.039 -0.070 -0.401 0.134 -9.832 17.354 -12.659 3.984
O3 0.889 1.699 -0.544 0.000 0.000 0.000 -1.522 -5.845 1.844 0.000
O4 1.597 -0.299 0.763 0.000 0.000 0.000 13.369 -6.365 10.616 0.000
C5 -0.887 0.408 0.892 0.000 0.000 0.000 -0.535 -0.753 1.153 0.000
O6 -0.536 0.757 2.158 0.000 0.000 0.000 0.066 -0.091 -0.186 0.000
Cl7 -1.716 -1.181 0.806 0.000 0.000 0.000 -1.300 -1.081 0.398 0.000
H8 0.207 -1.681 -1.198 0.000 0.000 0.000 -0.259 -1.026 -1.254 0.000
H9 -0.508 -0.265 -2.043 0.000 0.000 0.000 -0.011 0.168 0.500 0.000
H10 1.253 -0.544 -2.106 0.000 0.000 0.000 0.104 0.257 0.479 0.000
H11 -1.558 1.151 0.474 0.000 0.000 0.000 0.545 -0.032 -0.422 0.000
H12 0.252 0.247 2.398 0.000 0.000 0.000 -0.110 0.165 0.302 0.000

Sum of the work: 3.984 eV. Energy above the relaxed shape: 5.335 eV

C#C/C=C\C=N\CC#N

atom x y z dx dy dz Fx Fy Fz work
C1 1.589 0.006 3.116 0.032 -0.013 0.013 -6.710 -0.255 -2.640 0.123
C2 0.391 -0.039 2.640 -0.036 0.020 -0.042 7.802 0.268 3.242 0.206
C3 -0.900 -0.143 2.236 0.019 0.006 0.009 -3.248 0.251 -2.296 0.040
C4 -1.287 -0.140 0.888 -0.008 0.062 -0.043 0.492 -0.836 2.846 0.089
C5 -0.295 -0.189 -0.099 0.027 -0.017 0.062 -1.183 -0.001 -5.838 0.197
N6 -0.604 -0.235 -1.426 0.121 -0.002 -0.056 -2.144 0.255 6.275 0.306
C7 0.400 -0.178 -2.353 0.083 0.034 0.031 -0.641 -2.779 -2.617 0.114
C8 0.038 0.889 -3.256 -0.076 -0.030 0.042 0.943 6.357 -4.651 0.229
N9 -0.017 1.861 -4.009 0.007 0.049 0.008 -0.027 -5.269 3.982 0.113
H10 2.549 0.073 3.504 -0.002 -0.013 0.034 1.041 0.075 0.362 -0.005
H11 -1.700 -0.153 2.985 -0.016 0.023 -0.007 0.426 -0.062 -0.183 0.003
H12 -2.313 -0.306 0.634 0.009 -0.037 -0.025 -0.325 0.271 -0.208 0.004
H13 0.727 -0.186 0.103 -0.010 -0.092 0.003 1.670 0.148 0.970 0.014
H14 0.184 -1.123 -2.989 -0.066 0.005 -0.020 0.872 1.101 0.650 0.033
H15 1.404 -0.228 -2.000 0.079 -0.086 -0.035 1.034 0.477 0.104 -0.019

Sum of the work: 1.448 eV. Energy above the relaxed shape: 1.499 eV

C=C[C@H](S/C=C/C=O)[Si](C)(C)C

atom x y z dx dy dz Fx Fy Fz work
C1 1.718 1.457 1.423 0.011 -0.011 -0.035 4.702 2.691 5.258 0.081
C2 0.797 1.274 0.608 0.050 0.003 0.056 -5.094 1.632 -6.202 0.299
C3 0.167 0.016 0.274 0.068 0.062 -0.016 -1.650 -2.373 0.945 0.137
S4 0.271 -0.536 -1.457 0.018 -0.014 0.001 -0.884 0.492 0.264 0.011
C5 1.941 -0.551 -1.701 -0.032 0.031 -0.057 2.850 -0.037 1.872 0.100
C6 2.634 -1.022 -2.753 0.028 -0.037 0.005 -1.407 -0.928 -1.736 0.007
C7 4.096 -1.034 -2.783 0.031 -0.063 0.008 -1.441 1.047 -0.242 0.056
O8 4.769 -1.299 -3.739 0.035 0.003 0.008 0.615 -0.726 -0.830 -0.006
Si9 -1.807 -0.013 0.786 -0.055 0.028 0.036 2.683 -1.627 -0.675 0.109
C10 -2.612 1.199 -0.304 0.016 -0.028 -0.005 -2.561 -0.028 1.203 0.023
C11 -2.429 -1.763 0.426 0.011 -0.018 -0.017 0.160 -0.205 0.042 -0.002
C12 -1.781 0.346 2.604 0.077 -0.055 0.047 -3.365 2.346 -0.955 0.217
H13 2.046 2.527 1.679 -0.079 0.078 0.053 -0.193 -1.924 -0.374 0.077
H14 2.047 0.629 2.047 -0.042 -0.023 -0.012 0.381 0.236 -0.050 0.010
H15 0.392 2.162 -0.027 -0.001 0.057 0.018 0.736 -1.401 1.156 0.030
H16 0.604 -0.815 0.905 0.029 0.011 0.012 -0.305 0.691 -0.566 0.004
H17 2.593 -0.260 -0.786 0.045 -0.016 0.001 -1.250 -0.208 -1.457 0.027
H18 2.070 -1.410 -3.660 -0.014 -0.089 -0.016 0.924 0.521 1.106 0.039
H19 4.523 -0.583 -1.915 -0.024 0.045 -0.059 0.716 0.171 1.263 0.042
H20 -3.727 1.162 -0.027 -0.036 -0.091 0.028 1.370 0.187 -0.631 0.042
H21 -2.292 2.195 -0.137 -0.066 -0.032 0.000 0.338 1.067 0.364 0.028
H22 -2.502 1.027 -1.344 0.032 0.033 0.017 0.054 -0.537 -0.908 0.016
H23 -1.879 -2.534 1.023 0.015 -0.036 0.008 -0.318 0.639 -0.619 0.016
H24 -3.461 -1.788 0.787 0.027 0.005 0.043 -0.087 -0.134 -0.089 0.003
H25 -2.441 -2.044 -0.656 -0.062 -0.028 -0.045 0.149 0.265 0.934 0.029
H26 -2.881 0.317 2.952 0.016 -0.072 0.062 1.471 0.040 -0.384 0.002
H27 -1.260 -0.285 3.237 0.043 0.024 0.065 1.301 -1.118 0.996 -0.047
H28 -1.495 1.419 2.690 -0.042 0.024 -0.055 0.105 -0.780 0.316 0.020

Sum of the work: 1.370 eV. Energy above the relaxed shape: 1.371 eV

CC(=O)Oc1cc(-c2cccs2)on1

atom x y z dx dy dz Fx Fy Fz work
C1 4.566 1.547 0.973 0.095 0.022 0.019 -2.891 -3.340 0.572 0.169
C2 3.113 1.187 0.440 0.048 -0.143 -0.046 6.829 -4.279 5.059 -0.353
O3 2.482 2.004 0.050 0.125 -0.150 0.064 -6.634 7.916 -4.830 1.163
O4 2.613 -0.032 0.744 -0.074 -0.065 0.031 4.822 -0.007 1.562 0.154
C5 1.451 -0.370 0.376 0.007 0.008 0.036 -2.981 -4.257 -2.543 0.073
C6 0.257 0.321 0.216 0.028 -0.020 -0.005 -0.059 1.464 0.764 0.017
C7 -0.644 -0.633 -0.090 0.013 0.003 0.021 -1.207 -0.620 -0.333 0.012
C8 -2.108 -0.542 -0.339 -0.034 0.087 0.053 0.605 -4.231 -0.792 0.215
C9 -2.859 -1.735 -0.715 0.002 -0.040 0.033 -4.555 8.187 0.825 0.155
C10 -4.266 -1.330 -0.945 -0.052 -0.006 0.006 1.807 3.092 1.260 0.052
C11 -4.455 0.197 -0.679 -0.030 0.186 0.065 -4.203 -7.496 -2.413 0.713
S12 -3.089 0.803 -0.329 -0.101 -0.022 -0.025 5.395 3.920 1.899 0.339
O13 0.008 -1.877 -0.170 0.041 -0.049 0.012 -2.377 1.690 -0.671 0.094
N14 1.325 -1.685 0.011 0.010 -0.027 -0.098 1.052 2.019 1.558 0.098
H15 5.155 0.845 0.434 0.027 0.001 0.017 1.356 0.093 -0.607 -0.013
H16 4.661 2.601 0.790 -0.107 0.049 0.013 0.492 0.046 0.288 0.023
H17 4.547 1.101 2.008 0.004 -0.185 -0.005 0.348 1.266 -0.695 0.115
H18 0.137 1.394 0.391 0.079 0.001 0.053 -0.246 -0.749 -0.207 0.016
H19 -2.537 -2.623 -0.952 -0.064 0.072 -0.093 2.032 -4.567 -0.796 0.192
H20 -5.092 -1.966 -1.218 -0.099 0.046 0.019 0.071 -0.043 -0.045 0.005
H21 -5.378 0.746 -0.825 -0.030 0.187 0.002 0.345 -0.103 0.145 0.015

Sum of the work: 3.254 eV. Energy above the relaxed shape: 3.297 eV

C=C[C@H](C=O)OC(=O)CCC

atom x y z dx dy dz Fx Fy Fz work
C1 2.639 0.788 3.008 -0.005 0.029 0.031 -1.194 -0.870 -1.037 0.026
C2 1.947 1.097 1.775 -0.161 -0.097 -0.065 6.513 12.884 16.606 1.689
C3 1.757 0.352 0.845 0.105 0.073 0.097 -5.017 -12.090 -12.072 1.290
C4 2.735 0.316 -0.396 0.068 0.006 -0.008 -2.386 -0.589 5.726 0.106
O5 2.398 0.628 -1.431 -0.056 -0.169 0.034 -0.903 1.773 -5.925 0.225
O6 0.305 0.664 0.374 -0.081 -0.067 0.081 4.893 6.515 6.086 0.170
C7 -0.249 0.036 -0.438 -0.005 0.156 0.114 -4.136 -11.330 -10.314 1.461
O8 0.117 -1.198 -0.823 -0.059 0.021 -0.020 -0.946 4.657 1.822 -0.059
C9 -1.538 0.586 -1.239 -0.048 0.082 -0.126 -1.083 -1.805 8.220 0.566
C10 -2.461 -0.468 -1.749 -0.048 0.038 0.026 -1.021 -0.044 -1.141 -0.009
C11 -2.968 -1.531 -0.621 0.097 -0.082 0.152 -17.168 10.527 -8.559 1.915
H12 2.871 -0.297 3.265 0.141 0.002 0.076 -0.505 1.307 -0.679 0.060
H13 2.955 1.440 3.904 -0.050 -0.008 0.179 -0.713 -0.388 -2.204 0.178
H14 1.942 2.248 1.616 -0.077 -0.005 -0.016 -0.507 -1.893 0.168 -0.023
H15 1.616 -0.722 1.141 0.028 0.027 0.034 0.575 0.540 -0.407 -0.008
H16 3.588 -0.111 -0.014 -0.057 0.019 0.112 3.049 -1.039 0.208 0.085
H17 -2.056 1.084 -0.301 -0.063 0.040 0.009 0.576 -0.143 -1.963 0.030
H18 -1.204 1.276 -1.856 -0.054 0.019 -0.029 1.313 3.242 -3.106 -0.040
H19 -3.310 0.066 -2.391 -0.128 0.026 -0.070 1.405 -1.172 1.729 0.166
H20 -1.841 -0.933 -2.503 0.002 0.146 0.003 -0.196 -0.946 -0.252 0.070
H21 -3.845 -2.105 -1.261 -0.108 0.039 0.011 2.682 0.589 2.141 0.122
H22 -3.652 -0.768 0.097 -0.007 0.123 0.134 2.122 -2.423 -1.282 0.242
H23 -2.249 -1.877 -0.312 0.063 0.155 -0.068 12.647 -7.303 6.237 0.380

Sum of the work: 8.640 eV. Energy above the relaxed shape: 8.088 eV